Geometry (calculated, gas phase, Å, at the energy minimum)

13
C4H4BrN3O
C -2.016 0.649 -0.812
C 1.633 -0.511 0.632
N -0.940 0.942 -1.519
N 0.237 0.547 -1.018
H 1.643 -1.598 0.759
H -0.900 -0.909 1.773
H 1.789 -0.068 1.620
H 2.250 0.329 -0.980
C 0.275 -0.100 0.132
O 2.663 -0.121 -0.232
Br -3.647 1.217 -1.541
N -2.079 -0.000 0.356
C -0.909 -0.378 0.829
SMILES: OCc1cnc(Br)nn1